Reaction thermochemistry, calculated (isolated molecules, 298.15 K, from a machine-learned potential, ±0.5 kcal/mol)

reaction: heat of reaction (kcal/mol)
NCCOCC(F)(F)F + ClCl (chlorine) ⇌ NCCOC(Cl)C(F)(F)F + Cl (hydrogen chloride): -28.8
NCCOCC(F)(F)F + C (methane) ⇌ CCOCC(F)(F)F + CN (methylamine): 5.1
NCCOCC(F)(F)F + C (methane) ⇌ CC(F)(F)F + COCCN: 0.3
NCCOCC(F)(F)F + ClCl (chlorine) ⇌ NCC(Cl)OCC(F)(F)F + Cl (hydrogen chloride): -33.8
NCCOCCO ⇌ NCCOCC=O + [H][H] (hydrogen): 20.0
NCCOCCO + C (methane) ⇌ CCN (ethylamine) + COCCO: 5.8
NCCOCCO + C (methane) ⇌ CCOCCN + CO (methanol): 6.0
NCCOCCO + ClCl (chlorine) ⇌ NCCOCC(O)Cl + Cl (hydrogen chloride): -33.2
NCCOCCl + ClCl (chlorine) ⇌ NCCOC(Cl)Cl + Cl (hydrogen chloride): -28.2
NCCOCCl + C (methane) ⇌ CCN (ethylamine) + COCCl: 6.4
NCCOCCl + ClCl (chlorine) ⇌ NCC(Cl)OCCl + Cl (hydrogen chloride): -33.5
NCCOCCl + C (methane) ⇌ CCOCCl + CN (methylamine): 5.0
NCCOCF + C (methane) ⇌ CCOCF + CN (methylamine): 5.1
NCCOCF + C (methane) ⇌ CCN (ethylamine) + COCF: 6.3
NCCOCF + ClCl (chlorine) ⇌ NCCOC(F)Cl + Cl (hydrogen chloride): -31.6
NCCOCF + ClCl (chlorine) ⇌ NC(Cl)COCF + Cl (hydrogen chloride): -33.4
NCCOCO + C (methane) ⇌ CCN (ethylamine) + COCO: 7.6
NCCOCO + ClCl (chlorine) ⇌ NCCOC(O)Cl + Cl (hydrogen chloride): -36.0
NCCOCO + C (methane) ⇌ CCOCO + CN (methylamine): 6.4
NCCOCO + ClCl (chlorine) ⇌ NC(Cl)COCO + Cl (hydrogen chloride): -34.0
NCCOC[N+](=O)[O-] + ClCl (chlorine) ⇌ NCC(Cl)OC[N+](=O)[O-] + Cl (hydrogen chloride): -32.5
NCCOC[N+](=O)[O-] + 3 [H][H] (hydrogen) ⇌ NCCOCN + 2 O (water): -107.7
NCCOC[N+](=O)[O-] + C (methane) ⇌ CCN (ethylamine) + COC[N+](=O)[O-]: 8.8
NCCOC[N+](=O)[O-] + ClCl (chlorine) ⇌ NC(Cl)COC[N+](=O)[O-] + Cl (hydrogen chloride): -34.3